Heats of reaction (computed, isolated molecules, 298.15 K, ±0.9 kcal/mol)

reaction: heat of reaction (kcal/mol), Gibbs energy of reaction (kcal/mol)
- O=[N+]([O-])c1cccc(-c2nc(C3CC3)co2)c1 + water (O) ⇌ c1ccc(-c2nc(C3CC3)co2)cc1 + nitric acid (O[N+](=O)[O-]): 30.0, 28.3